Proton affinities of N#CC1CCCC1OC(F)(F)F (calculated, isolated molecules, 298.15 K, from a machine-learned potential, ±0.5 kcal/mol)

ion formed,atom,proton affinity (kcal/mol)
[NH+]#CC1CCCC1OC(F)(F)F,N,191.2
N#CC1CCCC1[OH+]C(F)(F)F,O,169.0